# Conformers (computed, isolated molecules, atoms numbered as in the SMILES, hydrogens last, ±0.4 kJ/mol)

## O=C/C=C/C=C/C=C\CC(=O)O

conformer: shape | energy above the lowest (kJ/mol)
1: O1-C2-C3-C4 -179°; C3-C4-C5-C6 -179°; C5-C6-C7-C8 -179°; C7-C8-C9-C10 -147°; C8-C9-C10-O11 -11° | 0.00
2: O1-C2-C3-C4 -180°; C3-C4-C5-C6 -179°; C5-C6-C7-C8 -180°; C7-C8-C9-C10 -80°; C8-C9-C10-O11 103° | 0.15
3: O1-C2-C3-C4 0°; C3-C4-C5-C6 180°; C5-C6-C7-C8 179°; C7-C8-C9-C10 150°; C8-C9-C10-O11 9° | 7.02
4: O1-C2-C3-C4 -179°; C3-C4-C5-C6 -179°; C5-C6-C7-C8 -38°; C7-C8-C9-C10 102°; C8-C9-C10-O11 -104° | 8.20
5: O1-C2-C3-C4 180°; C3-C4-C5-C6 -179°; C5-C6-C7-C8 34°; C7-C8-C9-C10 149°; C8-C9-C10-O11 5° | 11.15

## O=C/C=C/C=C\C=C/CC(=O)O

1: O1-C2-C3-C4 180°; C3-C4-C5-C6 179°; C5-C6-C7-C8 -179°; C7-C8-C9-C10 -167°; C8-C9-C10-O11 -5° | 0.00
2: O1-C2-C3-C4 180°; C3-C4-C5-C6 180°; C5-C6-C7-C8 178°; C7-C8-C9-C10 83°; C8-C9-C10-O11 -103° | 1.28
3: O1-C2-C3-C4 -1°; C3-C4-C5-C6 180°; C5-C6-C7-C8 -180°; C7-C8-C9-C10 -156°; C8-C9-C10-O11 -6° | 7.23
4: O1-C2-C3-C4 1°; C3-C4-C5-C6 180°; C5-C6-C7-C8 -177°; C7-C8-C9-C10 -86°; C8-C9-C10-O11 104° | 7.95
5: O1-C2-C3-C4 3°; C3-C4-C5-C6 169°; C5-C6-C7-C8 -56°; C7-C8-C9-C10 105°; C8-C9-C10-O11 -162°; hydrogen bond O12-H···O1 2.21 Å | 8.93

## FC/C=C/C=C\C=C/C(F)F

1: F1-C2-C3-C4 1°; C3-C4-C5-C6 179°; C5-C6-C7-C8 -177°; C7-C8-C9-F10 -120° | 0.00
2: F1-C2-C3-C4 124°; C3-C4-C5-C6 -178°; C5-C6-C7-C8 -180°; C7-C8-C9-F10 123° | 1.27
3: F1-C2-C3-C4 128°; C3-C4-C5-C6 177°; C5-C6-C7-C8 -54°; C7-C8-C9-F10 -126° | 7.03
4: F1-C2-C3-C4 -122°; C3-C4-C5-C6 41°; C5-C6-C7-C8 -171°; C7-C8-C9-F10 130° | 13.09

## C[C@@H](N)SCC(=O)c1c(Cl)nnn1C

1: C1-C2-N3-H19 61°; C1-C2-S4-C5 170°; C2-S4-C5-C6 86°; S4-C5-C6-O7 -102°; C5-C6-C8-C9 3°; hydrogen bond N3-H···O7 2.23 Å | 0.00
2: C1-C2-N3-H19 57°; C1-C2-S4-C5 161°; C2-S4-C5-C6 58°; S4-C5-C6-O7 -121°; C5-C6-C8-C9 22° | 3.39
3: C1-C2-N3-H19 -70°; C1-C2-S4-C5 172°; C2-S4-C5-C6 -78°; S4-C5-C6-O7 98°; C5-C6-C8-C9 -2° | 3.54
4: C1-C2-N3-H19 59°; C1-C2-S4-C5 -91°; C2-S4-C5-C6 65°; S4-C5-C6-O7 -104°; C5-C6-C8-C9 9° | 4.21
5: C1-C2-N3-H19 57°; C1-C2-S4-C5 69°; C2-S4-C5-C6 -90°; S4-C5-C6-O7 109°; C5-C6-C8-C9 -9° | 5.62

## CC(=O)/C(=C\CC#N)C1CC1

1: C1-C2-C4-C5 -164°; C4-C5-C6-C7 161°; C2-C4-C9-C10 -157° | 0.00
2: C1-C2-C4-C5 -163°; C4-C5-C6-C7 166°; C2-C4-C9-C10 148° | 0.01
3: C1-C2-C4-C5 172°; C4-C5-C6-C7 -170°; C2-C4-C9-C10 154° | 0.03
4: C1-C2-C4-C5 153°; C4-C5-C6-C7 114°; C2-C4-C9-C10 159° | 5.85

## NCC/C=C\c1cccc(CN)c1

1: H14-N1-C2-C3 65°; N1-C2-C3-C4 -66°; C2-C3-C4-C5 116°; C4-C5-C6-C7 139°; C9-C10-C11-N12 -138° | 0.00
2: H14-N1-C2-C3 180°; N1-C2-C3-C4 -64°; C2-C3-C4-C5 116°; C4-C5-C6-C7 142°; C9-C10-C11-N12 45° | 2.74
3: H14-N1-C2-C3 -180°; N1-C2-C3-C4 -64°; C2-C3-C4-C5 115°; C4-C5-C6-C7 142°; C9-C10-C11-N12 -44° | 2.96
4: H14-N1-C2-C3 55°; N1-C2-C3-C4 -66°; C2-C3-C4-C5 115°; C4-C5-C6-C7 -135°; C9-C10-C11-N12 -83° | 6.87
5: H14-N1-C2-C3 -61°; N1-C2-C3-C4 -65°; C2-C3-C4-C5 108°; C4-C5-C6-C7 48°; C9-C10-C11-N12 41° | 7.05